Distorted molecules: calculated positions (Å) and forces (eV/Å, ±0.009); atoms in the order of the SMILES, hydrogens last

# C#CCCC(=O)OCOC(F)(F)F

Energy above the relaxed shape: 0.936 eV

{"atoms": ["C", "C", "C", "C", "C", "O", "O", "C", "O", "C", "F", "F", "F", "H", "H", "H", "H", "H", "H", "H"],
 "positions": [[3.918, 2.356, -1.528], [3.283, 1.653, -0.783], [2.533, 0.694, -0.087], [1.204, 0.34, -0.595], [0.37, -0.518, 0.31], [0.629, -0.814, 1.442], [-0.755, -0.938, -0.336], [-1.648, -1.692, 0.446], [-2.462, -0.85, 1.241], [-3.57, -0.372, 0.645], [-3.302, 0.349, -0.443], [-4.201, 0.392, 1.513], [-4.396, -1.352, 0.264], [4.487, 2.978, -2.172], [3.068, -0.063, 0.404], [2.233, 1.345, 1.005], [1.425, -0.225, -1.5], [0.597, 1.19, -0.906], [-1.11, -2.317, 1.147], [-2.251, -2.268, -0.248]],
 "forces": [[0.062, 0.145, -0.02], [1.002, 0.343, -1.703], [-1.908, 3.488, 6.044], [-0.613, -0.964, -1.641], [0.18, -0.003, 0.094], [0.034, -0.016, 0.035], [0.074, 0.085, -0.042], [-0.014, 0.002, 0.01], [0.003, 0.003, 0.013], [-0.004, -0.014, -0.007], [-0.002, -0.002, -0.002], [-0.002, 0.004, 0.004], [0.003, 0.008, -0.001], [-0.005, 0.084, 0.074], [0.868, -1.412, -0.059], [0.821, -1.586, -2.536], [-0.688, -0.239, -0.334], [0.18, 0.069, 0.068], [-0.001, -0.004, 0.005], [0.01, 0.007, -0.003]]}

# O=C(/C=C\[C@@H](O)c1ccncc1)CO

Energy above the relaxed shape: 2.240 eV

{"atoms": ["O", "C", "C", "C", "C", "O", "C", "C", "C", "N", "C", "C", "C", "O", "H", "H", "H", "H", "H", "H", "H", "H", "H", "H", "H"],
 "positions": [[0.438, 2.536, 1.11], [-0.485, 2.645, 0.421], [-1.418, 1.489, -0.057], [-0.991, 0.307, -0.084], [0.359, -0.32, 0.405], [0.374, -0.186, 1.785], [0.544, -1.668, -0.002], [0.639, -1.995, -1.418], [0.716, -3.294, -1.802], [0.894, -4.322, -0.84], [0.925, -4.058, 0.371], [0.764, -2.692, 0.864], [-0.841, 4.058, -0.161], [-0.053, 4.948, 0.344], [-2.33, 1.785, -0.486], [-1.805, -0.464, -0.414], [1.085, 0.366, -0.033], [0.513, 0.704, 1.971], [0.379, -1.246, -2.21], [0.73, -3.577, -2.834], [1.017, -4.881, 1.214], [0.675, -2.567, 1.934], [-1.922, 4.226, 0.293], [-0.927, 4.039, -1.187], [0.528, 4.477, 0.85]],
 "forces": [[3.977, -0.605, 3.242], [-5.391, 0.39, -4.857], [1.414, 6.146, 1.131], [-0.386, -7.765, -0.78], [-1.865, 4.021, 0.11], [0.022, -2.787, 0.618], [1.158, -2.435, -2.312], [-1.494, 1.05, 0.089], [0.871, -1.086, 2.275], [-0.223, -0.871, -5.423], [-0.163, 1.622, 5.368], [-0.365, -1.534, 0.575], [-4.78, -3.42, 2.804], [0.889, 4.81, -0.757], [-1.138, 0.277, -0.189], [1.738, 1.093, 0.334], [0.584, -0.309, -0.161], [0.345, 2.451, 0.506], [0.581, -0.494, 0.945], [-0.07, -0.309, -0.232], [-0.059, 1.441, -2.062], [0.201, 0.281, -0.059], [1.345, -0.459, -1.114], [-0.109, -0.088, -2.456], [2.919, -1.42, 2.405]]}